**Vibrations, calculated (gas phase, harmonic)**

C=CC[C@H](C[C@H]1CO1)OC(C)=O, C9H14O3:

Frequencies (harmonic, cm-1): 40, 48, 50, 67, 74, 91, 98, 176, 191, 226, 298, 330, 388, 426, 449, 498, 514, 614, 635, 668, 794, 848, 870, 894, 936, 949, 960, 971, 999, 1020, 1039, 1071, 1074, 1092, 1108, 1146, 1164, 1170, 1195, 1238, 1280, 1286, 1292, 1318, 1321, 1339, 1392, 1410, 1417, 1459, 1461, 1474, 1481, 1482, 1487, 1536, 1698, 1792, 3046, 3047, 3065, 3066, 3098, 3101, 3113, 3127, 3138, 3141, 3147, 3182, 3208, 3236
Zero-point energy: 137.3 kcal/mol
Entropy at 298.15 K (vibrations below 60 cm^-1 counted as 60): 494.0 J/(mol K)
Rotational constants (GHz): 1.086, 0.615, 0.426

C=CC[C@H](CCO)OC(C)=O, C8H14O3:

Frequencies (harmonic, cm-1): 44, 55, 71, 73, 80, 99, 144, 203, 209, 248, 329, 363, 414, 438, 456, 491, 516, 612, 638, 670, 813, 864, 922, 941, 948, 962, 973, 1023, 1030, 1056, 1072, 1076, 1106, 1133, 1170, 1223, 1241, 1276, 1284, 1312, 1330, 1346, 1386, 1399, 1414, 1418, 1450, 1460, 1474, 1482, 1489, 1490, 1523, 1696, 1804, 2995, 3042, 3043, 3063, 3069, 3095, 3100, 3103, 3138, 3142, 3150, 3182, 3238, 3824
Zero-point energy: 134.3 kcal/mol
Entropy at 298.15 K (vibrations below 60 cm^-1 counted as 60): 478.2 J/(mol K)
Rotational constants (GHz): 1.219, 0.786, 0.523

C=CC[C@H](CO)OC(C)=O, C7H12O3:

Frequencies (harmonic, cm-1): 49, 63, 77, 82, 100, 114, 175, 245, 280, 315, 373, 406, 445, 453, 601, 624, 656, 660, 860, 905, 920, 938, 958, 988, 1014, 1029, 1047, 1070, 1091, 1133, 1171, 1245, 1262, 1274, 1291, 1329, 1375, 1377, 1410, 1418, 1431, 1458, 1480, 1485, 1488, 1506, 1695, 1804, 3029, 3035, 3065, 3089, 3105, 3109, 3141, 3141, 3160, 3182, 3235, 3832
Zero-point energy: 116.2 kcal/mol
Entropy at 298.15 K (vibrations below 60 cm^-1 counted as 60): 451.0 J/(mol K)
Rotational constants (GHz): 1.436, 1.106, 0.784

C=CC[C@H](Cc1ccncc1)OC(C)=O, C12H15NO2:

Frequencies (harmonic, cm-1): 26, 48, 49, 68, 77, 81, 101, 113, 179, 236, 246, 282, 344, 359, 386, 420, 450, 512, 539, 593, 612, 658, 678, 695, 756, 813, 843, 862, 885, 894, 935, 942, 958, 982, 984, 1006, 1008, 1027, 1043, 1061, 1073, 1093, 1103, 1115, 1178, 1184, 1236, 1247, 1265, 1279, 1286, 1319, 1327, 1355, 1371, 1382, 1407, 1418, 1447, 1459, 1479, 1481, 1488, 1492, 1532, 1610, 1649, 1694, 1794, 3040, 3059, 3066, 3087, 3091, 3115, 3140, 3141, 3162, 3169, 3170, 3182, 3187, 3192, 3234
Zero-point energy: 156.6 kcal/mol
Entropy at 298.15 K (vibrations below 60 cm^-1 counted as 60): 522.1 J/(mol K)
Rotational constants (GHz): 0.902, 0.380, 0.286

C=CCC[C@H](CC#N)OC(C)=O, C9H13NO2:

Frequencies (harmonic, cm-1): 24, 44, 53, 62, 89, 96, 114, 158, 203, 218, 301, 353, 375, 389, 425, 441, 458, 605, 635, 658, 701, 809, 844, 878, 919, 926, 941, 969, 1009, 1021, 1037, 1052, 1066, 1074, 1120, 1170, 1228, 1253, 1276, 1281, 1318, 1328, 1357, 1361, 1399, 1418, 1425, 1459, 1478, 1480, 1484, 1487, 1496, 1695, 1798, 2300, 3037, 3045, 3066, 3072, 3086, 3096, 3102, 3127, 3136, 3141, 3144, 3184, 3236
Zero-point energy: 130.1 kcal/mol
Entropy at 298.15 K (vibrations below 60 cm^-1 counted as 60): 492.7 J/(mol K)
Rotational constants (GHz): 1.020, 0.725, 0.508